Conformers of C[Si](C)(C)n1nnnc1OC(F)(F)F (computed, isolated molecules, atoms numbered as in the SMILES, hydrogens last, ±0.004 eV)

conformer	shape	energy above the lowest (eV)
1	C1-Si2-N5-N6 -118°; N8-C9-O10-C11 0°; C9-O10-C11-F12 -61°	0.000
2	C1-Si2-N5-N6 175°; N8-C9-O10-C11 -1°; C9-O10-C11-F12 -180°	0.013